Geometry (computed, isolated molecules, Å, at the energy minimum):

35
C12H21NO
C -0.904 0.870 1.076
C 1.258 -0.876 -2.670
C 0.013 -1.752 -2.603
C 0.961 2.519 0.766
H 1.619 3.227 1.270
H 2.049 -1.351 -0.706
H -1.162 -1.648 2.608
H -0.351 -1.909 -3.621
C -0.020 -0.194 0.411
H 0.505 1.509 2.586
C -0.044 1.947 1.749
C 1.840 -0.470 -1.320
H 0.291 -2.739 -2.220
H 2.022 -1.402 -3.246
O -3.025 0.663 2.134
C -1.867 0.304 2.103
C -1.131 -1.218 -1.741
H -2.017 -1.818 -1.955
H -1.528 1.345 0.313
H -0.381 -0.368 3.519
H 0.419 3.064 -0.023
H 2.804 0.016 -1.491
H 0.342 1.060 -1.288
C -1.335 -0.692 3.105
H 0.612 -0.636 1.187
H -2.063 -0.828 3.899
C -0.859 -1.314 -0.236
N 1.766 1.434 0.220
H -0.684 2.739 2.141
C 0.946 0.501 -0.552
H -1.384 -0.194 -2.028
H 1.024 0.036 -3.229
H -1.820 -1.363 0.280
H 2.481 1.817 -0.384
H -0.376 -2.277 -0.052
SMILES: CC(=O)[C@H]1CCN[C@H]2CCCCC[C@@H]21

35
C12H21NO
H -1.437 -0.386 -1.545
H -0.408 2.477 -1.825
H 0.463 -2.279 -1.250
C 2.500 -0.191 0.604
C -2.022 2.079 0.587
H 0.542 1.340 -0.091
H -2.727 0.057 0.514
C -0.645 0.366 -1.585
C -2.331 2.200 -0.906
H 4.540 -0.504 1.130
H -2.810 2.600 1.134
C 0.181 0.330 -0.293
H 1.907 -0.338 -1.389
C 0.280 -2.347 0.872
H -0.006 0.093 -2.429
H 3.540 -1.962 1.189
H -2.582 3.238 -1.137
H 1.975 -2.658 -0.433
C -1.227 1.752 -1.859
H -1.091 2.596 0.832
H -1.623 1.782 -2.877
N -0.926 -1.534 0.851
H 4.053 -1.338 -0.373
O 2.389 0.753 1.356
C 3.745 -1.047 0.630
H -0.025 0.129 1.810
H -2.273 0.581 2.121
C 1.432 -0.549 -0.423
C -1.979 0.629 1.070
H -3.233 1.614 -1.108
H -0.006 -3.399 0.892
H -1.534 -1.791 1.618
C 1.079 -2.040 -0.382
H 0.901 -2.155 1.762
C -0.641 -0.098 0.929
SMILES: CC(=O)[C@H]1CCN[C@@H]2CCCCC[C@@H]21

46
C15H28N2O
C -1.950 1.377 0.671
C 0.047 -1.336 -1.161
H 2.152 -1.344 -1.810
H -1.341 1.002 -1.202
H 2.128 1.720 2.706
H -0.930 -3.184 -1.640
H 0.851 -1.430 1.278
H -2.536 2.114 0.121
C 2.231 1.771 -2.615
H 0.655 0.005 3.178
N -1.371 0.483 -0.338
H 2.435 0.785 -3.033
C -0.336 -0.897 -2.582
H 2.032 0.228 -0.614
H 2.453 2.382 0.314
H -1.608 0.424 3.338
C 1.151 0.855 -0.474
H -0.775 -1.870 2.809
H 0.770 2.572 0.808
H 0.306 -0.117 -2.984
H 1.885 -2.169 -0.273
H -3.540 0.010 1.023
H -1.689 -1.855 1.327
H 2.072 2.488 -3.414
H -1.368 -0.555 -2.629
H -1.199 1.924 1.245
H -3.491 1.355 2.160
C 1.558 1.841 0.632
C 0.109 -0.621 1.334
C 1.014 1.711 -1.723
N 0.587 0.416 2.256
C -0.919 -2.473 -0.812
H -0.610 -3.020 0.077
C 1.449 -1.961 -1.250
C -2.127 -0.226 2.635
C -2.871 0.632 1.624
H 1.373 -2.911 -1.780
H -2.851 -0.803 3.216
H 3.104 2.056 -2.026
H 2.654 0.349 1.714
C -0.053 -0.111 -0.137
H -0.241 -1.757 -3.246
O 0.037 2.395 -1.953
C 1.829 1.058 1.893
H -1.930 -2.095 -0.676
C -1.145 -1.217 2.012
SMILES: CC(=O)[C@H]1CCN[C@H]2CCCCN[C@]21C(C)(C)C

46
C15H28N2O
H 0.648 2.567 2.595
H -2.253 -2.554 0.922
C -0.733 2.243 -1.565
C -0.485 -2.652 -1.844
H -2.564 -2.113 -1.896
H -2.628 -1.052 0.125
H 1.870 1.949 1.091
C -0.657 2.399 -0.053
C -0.894 1.064 0.664
H 0.212 -3.076 -1.125
H -1.919 0.764 0.419
C 2.305 -1.143 -0.295
H -0.630 -1.362 1.627
C 1.489 -0.136 0.523
C -0.361 -0.111 -1.412
C 2.200 1.214 0.360
H -1.783 2.065 -1.848
H 1.109 0.076 2.693
H -1.464 -0.092 -1.433
H -2.230 -3.617 -1.072
C -0.948 1.172 2.178
H -0.407 3.162 -2.053
C -0.039 -0.161 0.110
H 2.071 1.618 -0.640
C 0.003 -1.285 -2.322
H -0.513 -3.327 -2.701
H 0.088 1.063 -3.000
H 1.374 -1.585 2.159
H -0.469 2.246 3.947
H 2.719 -0.456 2.251
C -1.868 -2.597 -1.207
N -0.578 -1.428 0.620
H 3.276 -1.273 0.185
H 1.068 -1.310 -2.538
O -1.497 0.298 2.826
C -0.389 2.387 2.874
C -1.894 -1.867 0.157
H 0.302 2.832 0.213
N 0.118 1.141 -1.992
H 1.818 -2.113 -0.339
H 2.490 -0.776 -1.302
H -1.426 3.110 0.259
C 1.662 -0.549 1.995
H 3.265 1.055 0.537
H -0.957 3.271 2.580
H -0.497 -1.064 -3.272
SMILES: CC(=O)[C@H]1CCN[C@H]2CCCCN[C@@]21C(C)(C)C

46
C15H28N2O
C -0.019 -1.530 2.266
H -2.977 0.974 -0.695
C 0.753 1.385 -1.846
H -1.809 2.586 -1.659
H -1.080 -1.304 2.369
C -1.045 2.953 -0.972
N -2.210 0.312 -0.705
C -0.231 -1.342 -0.762
H 0.090 -2.493 1.773
H -2.065 2.571 0.866
H 1.631 -2.079 -2.838
H 2.571 -1.116 2.423
C 0.750 -0.429 1.528
O 0.770 -3.471 -0.328
C 2.009 -2.096 -1.814
H 1.331 1.636 2.034
H 2.769 -2.867 -1.723
H -0.046 0.843 -2.350
H -1.638 0.382 1.306
C -1.246 0.692 0.326
H -1.260 4.009 -0.799
H -1.512 -2.579 0.474
H -0.222 1.144 2.721
H 1.074 3.339 -1.033
C 0.110 -0.085 0.121
H -3.234 -1.065 0.539
H -1.730 -2.775 -1.234
H 2.320 -1.811 0.839
H 1.579 1.331 0.006
H 2.858 -0.140 0.984
C 0.775 0.797 2.455
H -3.465 -1.268 -1.200
H 1.280 0.516 3.380
C -1.566 -2.028 -0.457
H 1.621 1.369 -2.512
H -0.330 2.538 1.006
C -2.727 -1.024 -0.437
H 0.392 -1.624 3.273
C 0.316 2.828 -1.638
C 0.861 -2.396 -0.887
C -1.154 2.226 0.368
N 1.119 0.682 -0.617
H 2.408 -1.107 -1.597
H 0.298 3.338 -2.605
C 2.209 -0.898 1.416
H -0.329 -0.925 -1.765
SMILES: CC(=O)[C@H]1CCN[C@@H]2CCCCN[C@@]21C(C)(C)C

36
C12H21NOS
N -0.171 0.959 -1.788
O -4.302 -1.011 0.188
H -3.822 -2.494 2.188
C 2.261 1.326 2.152
C 3.404 1.251 1.152
H 0.651 -0.485 1.142
H 4.299 0.934 1.695
S 0.667 1.851 1.478
H 4.136 0.198 -0.545
H 0.746 -0.803 -1.119
C -1.113 0.076 -2.467
H -2.069 -2.154 2.154
C 0.201 0.340 0.582
C 2.140 0.801 -1.043
H 2.099 1.893 -1.019
H -1.471 0.588 -3.360
C -1.951 -0.848 -0.235
C 3.181 0.310 -0.030
H -2.921 -1.015 -2.147
C -2.944 -2.404 1.556
H -1.566 0.037 1.725
H -1.254 -1.689 -0.333
H 0.379 1.453 -2.475
H -1.770 1.185 0.421
H 2.492 2.055 2.929
H 2.455 0.514 -2.050
H 2.114 0.362 2.645
H -2.935 0.594 -1.456
H 2.917 -0.689 0.331
H 3.605 2.254 0.767
H -0.615 -0.848 -2.800
H -2.748 -3.367 1.080
C -3.185 -1.381 0.473
C 0.722 0.269 -0.863
C -1.320 0.225 0.678
C -2.312 -0.288 -1.607
SMILES: CC(=O)[C@H]1CCN[C@H]2CCCCS[C@H]2C1